Bond strengths (computed, isolated molecules, 298.15 K, ±0.02 eV)

CC(=O)OC1C=CCC1:

bond: radicals formed | bond dissociation enthalpy (eV)
- C-C: [CH3] + O=[C]OC1C=CCC1 | 4.045
- C-O: C[C]=O + [O]C1C=CCC1 | 4.354
- C-O: CC([O])=O + [CH]1C=CCC1 | 3.261
- C-H: [CH2]C(=O)OC1C=CCC1 + [H] | 4.277
- C-H: CC(=O)O[C]1C=CCC1 + [H] | 3.780
- C-H: CC(=O)OC1[C]=CCC1 + [H] | 5.004
- C-H: CC(=O)OC1C=[C]CC1 + [H] | 4.929
- C-H: CC(=O)OC1C=C[CH]C1 + [H] | 3.697
- C-H: CC(=O)OC1[CH]CC=C1 + [H] | 4.252

CC(C)(C)C1=CCCC1OC(F)(F)F:

- C-C: [CH3] + C[C](C)C1=CCCC1OC(F)(F)F | 3.189
- C-C: C[C](C)C + FC(F)(F)OC1[C]=CCC1 | 4.497
- C-O: CC(C)(C)C1=CCC[CH]1 + [O]C(F)(F)F | 3.745
- C-O: CC(C)(C)C1=CCCC1[O] + F[C](F)F | 4.560
- C-F: CC(C)(C)C1=CCCC1O[C](F)F + [F] | 5.553
- C-H: [CH2]C(C)(C)C1=CCCC1OC(F)(F)F + [H] | 4.428
- C-H: CC(C)(C)C1=[C]CCC1OC(F)(F)F + [H] | 4.926
- C-H: CC(C)(C)C1=C[CH]CC1OC(F)(F)F + [H] | 3.706
- C-H: CC(C)(C)C1=CC[CH]C1OC(F)(F)F + [H] | 4.265
- C-H: CC(C)(C)C1=CCC[C]1OC(F)(F)F + [H] | 3.790

CC(C)(C)C1=CCCC1c1ccc(C#N)cc1:

- C-C: [CH3] + C[C](C)C1=CCCC1c1ccc(C#N)cc1 | 3.165
- C-C: C[C](C)C + N#Cc1ccc(C2[C]=CCC2)cc1 | 4.434
- C-C: CC(C)(C)C1=CCC[CH]1 + N#Cc1cc[c]cc1 | 3.884
- C-C: CC(C)(C)C1=CCCC1c1cc[c]cc1 + [C]#N | 5.840
- C-H: [CH2]C(C)(C)C1=CCCC1c1ccc(C#N)cc1 + [H] | 4.429
- C-H: CC(C)(C)C1=[C]CCC1c1ccc(C#N)cc1 + [H] | 4.910
- C-H: CC(C)(C)C1=C[CH]CC1c1ccc(C#N)cc1 + [H] | 3.676
- C-H: CC(C)(C)C1=CC[CH]C1c1ccc(C#N)cc1 + [H] | 4.220
- C-H: CC(C)(C)C1=CCC[C]1c1ccc(C#N)cc1 + [H] | 3.677
- C-H: CC(C)(C)C1=CCCC1c1[c]cc(C#N)cc1 + [H] | 4.903
- C-H: CC(C)(C)C1=CCCC1c1c[c]c(C#N)cc1 + [H] | 4.944

CC(C)(C)C1CCC=C1Br:

- C-C: [CH3] + C[C](C)C1CCC=C1Br | 3.665
- C-C: C[C](C)C + BrC1=CCC[CH]1 | 3.037
- C-Br: CC(C)(C)C1[C]=CCC1 + [Br] | 3.581
- C-H: [CH2]C(C)(C)C1CCC=C1Br + [H] | 4.398
- C-H: CC(C)(C)[C]1CCC=C1Br + [H] | 3.661
- C-H: CC(C)(C)C1[CH]CC=C1Br + [H] | 4.198
- C-H: CC(C)(C)C1C[CH]C=C1Br + [H] | 3.638
- C-H: CC(C)(C)C1CC[C]=C1Br + [H] | 4.987

CC(C)C1C=CCC1:

- C-C: [CH3] + C[CH]C1C=CCC1 | 3.831
- C-C: C[CH]C + [CH]1C=CCC1 | 3.116
- C-H: [CH2]C(C)C1C=CCC1 + [H] | 4.402
- C-H: C[C](C)C1C=CCC1 + [H] | 4.202
- C-H: CC(C)[C]1C=CCC1 + [H] | 3.595
- C-H: CC(C)C1[C]=CCC1 + [H] | 4.906
- C-H: CC(C)C1C=[C]CC1 + [H] | 4.921
- C-H: CC(C)C1C=C[CH]C1 + [H] | 3.664
- C-H: CC(C)C1[CH]CC=C1 + [H] | 4.204

CC1=CCCC1:

- C-C: [CH3] + [C]1=CCCC1 | 4.586
- C-H: [CH2]C1=CCCC1 + [H] | 3.792
- C-H: CC1=[C]CCC1 + [H] | 4.942
- C-H: CC1=C[CH]CC1 + [H] | 3.658
- C-H: CC1=CC[CH]C1 + [H] | 4.191
- C-H: CC1=CCC[CH]1 + [H] | 3.699

CC1=CCCC1C#N:

- C-C: [CH3] + N#CC1[C]=CCC1 | 4.705
- C-C: CC1=CCC[CH]1 + [C]#N | 4.614
- C-H: [CH2]C1=CCCC1C#N + [H] | 3.820
- C-H: CC1=[C]CCC1C#N + [H] | 4.963
- C-H: CC1=C[CH]CC1C#N + [H] | 3.695
- C-H: CC1=CC[CH]C1C#N + [H] | 4.266
- C-H: CC1=CCC[C]1C#N + [H] | 3.405

CC1=CCCC1c1ccco1:

- C-C: [CH3] + [C]1=CCCC1c1ccco1 | 4.635
- C-C: CC1=CCC[CH]1 + [c]1ccco1 | 4.253
- C-H: [CH2]C1=CCCC1c1ccco1 + [H] | 3.808
- C-H: CC1=[C]CCC1c1ccco1 + [H] | 4.934
- C-H: CC1=C[CH]CC1c1ccco1 + [H] | 3.685
- C-H: CC1=CC[CH]C1c1ccco1 + [H] | 4.241
- C-H: CC1=CCC[C]1c1ccco1 + [H] | 3.262
- C-H: CC1=CCCC1c1[c]cco1 + [H] | 5.197
- C-H: CC1=CCCC1c1c[c]co1 + [H] | 5.188
- C-H: CC1=CCCC1c1cc[c]o1 + [H] | 5.183